# Bond dissociation enthalpies, calculated (gas phase, 298.15 K, from a machine-learned potential, ±2 kJ/mol)

## CC(C)(C)c1cc(C(N)=O)ccn1

| bond | radicals formed | bond dissociation enthalpy (kJ/mol) |
| --- | --- | --- |
| C-C | [CH3] + C[C](C)c1cc(C(N)=O)ccn1 | 318 |
| C-C | C[C](C)C + NC(=O)c1c[c]ncc1 | 404 |
| C-C | CC(C)(C)c1c[c]ccn1 + N[C]=O | 414 |
| C-N | CC(C)(C)c1cc([C]=O)ccn1 + [NH2] | 415 |
| C-H | [CH2]C(C)(C)c1cc(C(N)=O)ccn1 + [H] | 428 |
| C-H | CC(C)(C)c1cc(C(N)=O)c[c]n1 + [H] | 446 |
| C-H | CC(C)(C)c1[c]c(C(N)=O)ccn1 + [H] | 460 |
| N-H | CC(C)(C)c1cc(C([NH])=O)ccn1 + [H] | 465 |
| C-H | CC(C)(C)c1cc(C(N)=O)[c]cn1 + [H] | 468 |

## COC(=O)CC(C=O)c1ccc(C)cc1

| bond | radicals formed | bond dissociation enthalpy (kJ/mol) |
| --- | --- | --- |
| C-C | [CH2]C(=O)OC + Cc1ccc([CH]C=O)cc1 | 288 |
| C-C | COC(=O)C[CH]c1ccc(C)cc1 + [CH]=O | 301 |
| C-H | COC(=O)C[C](C=O)c1ccc(C)cc1 + [H] | 346 |
| C-O | [CH3] + Cc1ccc(C(C=O)CC([O])=O)cc1 | 370 |
| C-H | [CH2]c1ccc(C(C=O)CC(=O)OC)cc1 + [H] | 375 |
| C-H | COC(=O)CC([C]=O)c1ccc(C)cc1 + [H] | 380 |
| C-C | COC(=O)C[CH]C=O + Cc1cc[c]cc1 | 395 |
| C-C | CO[C]=O + [CH2]C(C=O)c1ccc(C)cc1 | 398 |
| C-H | COC(=O)[CH]C(C=O)c1ccc(C)cc1 + [H] | 404 |
| C-H | [CH2]OC(=O)CC(C=O)c1ccc(C)cc1 + [H] | 417 |
| C-O | C[O] + Cc1ccc(C(C=O)C[C]=O)cc1 | 423 |
| C-C | COC(=O)CC(C=O)c1cc[c]cc1 + [CH3] | 434 |
| C-H | COC(=O)CC(C=O)c1[c]cc(C)cc1 + [H] | 471 |
| C-H | COC(=O)CC(C=O)c1c[c]c(C)cc1 + [H] | 471 |

## NCc1nc(O)c[nH]1

| bond | radicals formed | bond dissociation enthalpy (kJ/mol) |
| --- | --- | --- |
| C-N | [NH2] + [CH2]c1nc(O)c[nH]1 | 305 |
| O-H | NCc1nc([O])c[nH]1 + [H] | 339 |
| C-H | N[CH]c1nc(O)c[nH]1 + [H] | 349 |
| N-H | NCC1=NC(O)=C[N]1 + [H] | 362 |
| N-H | [NH]Cc1nc(O)c[nH]1 + [H] | 418 |
| C-C | [CH2]N + Oc1c[nH][c]n1 | 437 |
| C-O | NCc1n[c]c[nH]1 + [OH] | 490 |
| C-H | NCc1nc(O)[c][nH]1 + [H] | 493 |